Enthalpies of homolysis, calculated (gas phase, 298.15 K, ±0.03 eV):

FC(F)(F)OC1CCCCC(CC2CCCC2)C1

bond: radicals formed, enthalpy of homolysis (eV)
- C-C: FC(F)(F)OC1C[CH]CCCC1 + [CH2]C1CCCC1, 3.692
- C-C: [CH2]C1CCCCC(OC(F)(F)F)C1 + [CH]1CCCC1, 3.743
- C-H: FC(F)(F)OC1CCCC[C](CC2CCCC2)C1 + hydrogen atom ([H]), 4.040
- C-H: FC(F)(F)OC1CCCCC(C[C]2CCCC2)C1 + hydrogen atom ([H]), 4.075
- C-H: FC(F)(F)OC1CC[CH]CC(CC2CCCC2)C1 + hydrogen atom ([H]), 4.157
- C-H: FC(F)(F)OC1CCCCC(CC2C[CH]CC2)C1 + hydrogen atom ([H]), 4.170
- C-H: FC(F)(F)OC1CCC[CH]C(CC2CCCC2)C1 + hydrogen atom ([H]), 4.182
- C-H: FC(F)(F)O[C]1CCCCC(CC2CCCC2)C1 + hydrogen atom ([H]), 4.188
- C-H: FC(F)(F)OC1C[CH]CCC(CC2CCCC2)C1 + hydrogen atom ([H]), 4.192
- C-H: FC(F)(F)OC1[CH]C(CC2CCCC2)CCCC1 + hydrogen atom ([H]), 4.216
- C-H: FC(F)(F)OC1CCCCC(CC2[CH]CCC2)C1 + hydrogen atom ([H]), 4.218
- C-H: FC(F)(F)OC1[CH]CCCC(CC2CCCC2)C1 + hydrogen atom ([H]), 4.245
- C-O: [O]C(F)(F)F + [CH]1CCCCC(CC2CCCC2)C1, 4.270
- C-H: FC(F)(F)OC1CCCCC([CH]C2CCCC2)C1 + hydrogen atom ([H]), 4.312
- C-O: F[C](F)F + [O]C1CCCCC(CC2CCCC2)C1, 4.609
- C-F: fluorine atom ([F]) + F[C](F)OC1CCCCC(CC2CCCC2)C1, 5.557

FC(F)(F)OC1CCCCSCS1

- C-H: FC(F)(F)OC1CCCCS[CH]S1 + hydrogen atom ([H]), 3.768
- C-O: [O]C(F)(F)F + [CH]1CCCCSCS1, 3.935
- C-H: FC(F)(F)OC1CCC[CH]SCS1 + hydrogen atom ([H]), 4.066
- C-H: FC(F)(F)OC1CC[CH]CSCS1 + hydrogen atom ([H]), 4.093
- C-H: FC(F)(F)O[C]1CCCCSCS1 + hydrogen atom ([H]), 4.098
- C-H: FC(F)(F)OC1[CH]CCCSCS1 + hydrogen atom ([H]), 4.141
- C-H: FC(F)(F)OC1C[CH]CCSCS1 + hydrogen atom ([H]), 4.197
- C-O: F[C](F)F + [O]C1CCCCSCS1, 4.313
- C-F: fluorine atom ([F]) + F[C](F)OC1CCCCSCS1, 5.497

FC(F)(F)OC1CCNc2cnoc21

- C-O: [O]C(F)(F)F + [CH]1CCNc2cnoc21, 3.543
- N-H: FC(F)(F)OC1CC[N]c2cnoc21 + hydrogen atom ([H]), 3.752
- C-H: FC(F)(F)O[C]1CCNc2cnoc21 + hydrogen atom ([H]), 3.753
- C-H: FC(F)(F)OC1C[CH]Nc2cnoc21 + hydrogen atom ([H]), 4.021
- C-H: FC(F)(F)OC1[CH]CNc2cnoc21 + hydrogen atom ([H]), 4.398
- C-O: F[C](F)F + [O]C1CCNc2cnoc21, 4.539
- C-H: FC(F)(F)OC1CCNc2[c]noc21 + hydrogen atom ([H]), 5.088
- C-F: fluorine atom ([F]) + F[C](F)OC1CCNc2cnoc21, 5.537